Conformers of O[C@@H]1NCC[C@@H]2SCN(CCOC(F)(F)F)C[C@@H]12 (computed, isolated molecules, atoms numbered as in the SMILES, hydrogens last, machine-learned potential, ±0.1 kcal/mol)

| conformer | shape | energy above the lowest (kcal/mol) |
| --- | --- | --- |
| 1 | H19-O1-C2-N3 48°; C8-N9-C10-C11 86°; N9-C10-C11-O12 -171°; C10-C11-O12-C13 -100°; C11-O12-C13-F14 176°; O1 on C2 equatorial; S7 on C6 equatorial; C17 on C18 equatorial; C5 on C6 equatorial; C10 on N9 axial; C2 on C18 equatorial | 0.00 |
| 2 | H19-O1-C2-N3 50°; C8-N9-C10-C11 -68°; N9-C10-C11-O12 87°; C10-C11-O12-C13 177°; C11-O12-C13-F14 60°; O1 on C2 equatorial; S7 on C6 equatorial; C17 on C18 equatorial; C5 on C6 equatorial; C10 on N9 equatorial; C2 on C18 equatorial | 1.21 |
| 3 | H19-O1-C2-N3 49°; C8-N9-C10-C11 -155°; N9-C10-C11-O12 177°; C10-C11-O12-C13 106°; C11-O12-C13-F14 -177°; O1 on C2 equatorial; S7 on C6 equatorial; C17 on C18 equatorial; C5 on C6 equatorial; C10 on N9 equatorial; C2 on C18 equatorial | 1.66 |
| 4 | H19-O1-C2-N3 51°; C8-N9-C10-C11 -81°; N9-C10-C11-O12 -70°; C10-C11-O12-C13 174°; C11-O12-C13-F14 60°; O1 on C2 equatorial; S7 on C6 equatorial; C17 on C18 equatorial; C5 on C6 equatorial; C10 on N9 equatorial; C2 on C18 equatorial | 1.75 |
| 5 | H19-O1-C2-N3 51°; C8-N9-C10-C11 -157°; N9-C10-C11-O12 78°; C10-C11-O12-C13 -76°; C11-O12-C13-F14 90°; O1 on C2 equatorial; S7 on C6 equatorial; C17 on C18 equatorial; C5 on C6 equatorial; C10 on N9 equatorial; C2 on C18 equatorial | 2.95 |